Bonds broken and formed, computed (isolated molecules, 298.15 K, bond dissociation enthalpies in kcal/mol, machine-learned potential, ±0.5 kcal/mol)

C=CCOC=CCOC + hydrogen peroxide, OO → water, O + C=C(O)COC=CCOC
Broken: H-C in C=CCOC=CCOC 109.6, O-O in hydrogen peroxide, OO 50.1
Formed: H-O in water, O 118.6, C-O in C=C(O)COC=CCOC 110.6
ΔH = 159.7 - 229.2 = -69.5 kcal/mol